Calculated isomers (isolated molecules, 298.15 K, ±0.5 kcal/mol)

C10H13NO

isomer: relative enthalpy (kcal/mol)
- CCCC(=O)c1cccc(N)c1: 0.0
- CN(C)C(=O)Cc1ccccc1: 2.6
- CC(=O)CCCc1ccncc1: 6.7
- C=C(C)/C=C/OCC(=C)CC#N: 55.1

C9H12O3

- C=CCC(=O)O[C@H](C=C)C(C)=O: 0.0
- C=CC(C=C)OC(=O)CC(C)=O: 0.7
- C=C[C@H](OC(=O)CC=O)C1CC1: 12.5
- C#C[C@H](C=C)OC(=O)CCOC: 42.2

C11H17N3O2

- c1noc(O[C@H]2CC[C@@H]3CCCN[C@H]3C2)n1: 0.0
- C=Cn1nc(NC(C)=O)c(OCC)c1CC: 1.1
- CCOc1c(NNC)ccc(N)c1C(C)=O: 8.6
- NC[C@H]1CNc2c1noc2OCC1CCC1: 55.9